## Vibrations (computed, isolated molecules, harmonic)

### COC(=O)C[P@](C)c1snc(F)c1C(C)(C)CN, C11H18FN2O2PS

Vibrational wavenumbers, cm⁻¹: 19, 34, 52, 71, 84, 98, 109, 148, 158, 170, 188, 210, 223, 226, 237, 240, 256, 258, 291, 302, 310, 323, 328, 350, 374, 384, 422, 437, 517, 525, 577, 582, 588, 613, 697, 716, 754, 789, 792, 821, 845, 878, 887, 894, 915, 928, 938, 964, 971, 996, 1047, 1050, 1088, 1124, 1136, 1155, 1185, 1204, 1216, 1230, 1252, 1298, 1306, 1327, 1344, 1392, 1400, 1407, 1430, 1442, 1459, 1470, 1479, 1485, 1496, 1498, 1500, 1505, 1517, 1520, 1526, 1566, 1657, 1780, 3024, 3035, 3037, 3044, 3064, 3074, 3081, 3112, 3116, 3123, 3134, 3142, 3149, 3152, 3158, 3180, 3503, 3590
Zero-point energy: 757.8 kJ/mol
Entropy at 298.15 K (vibrations below 60 cm^-1 counted as 60): 609.7 J/(mol K)
Rotational constants (GHz): 0.490, 0.296, 0.280

### CC(=O)N[C@]1(/N=N/c2cscc2CO)CS[C@H](Sc2c[nH]cn2)C1, C14H17N5O2S3

Vibrational wavenumbers, cm⁻¹: 18, 26, 30, 35, 43, 55, 68, 75, 88, 96, 104, 128, 138, 166, 175, 215, 232, 248, 259, 294, 308, 315, 333, 372, 379, 392, 402, 470, 497, 504, 513, 517, 535, 560, 588, 592, 602, 640, 652, 660, 687, 696, 704, 735, 756, 767, 773, 789, 811, 824, 846, 869, 892, 897, 915, 943, 944, 954, 984, 990, 1022, 1032, 1062, 1071, 1082, 1085, 1090, 1129, 1141, 1156, 1182, 1186, 1198, 1214, 1222, 1236, 1251, 1254, 1282, 1308, 1318, 1336, 1345, 1389, 1406, 1410, 1432, 1454, 1474, 1475, 1478, 1495, 1497, 1499, 1522, 1541, 1550, 1555, 1582, 1729, 3049, 3054, 3057, 3080, 3097, 3113, 3117, 3137, 3154, 3156, 3240, 3254, 3262, 3286, 3571, 3673, 3716
Zero-point energy: 818.3 kJ/mol
Entropy at 298.15 K (vibrations below 60 cm^-1 counted as 60): 688.9 J/(mol K)
Rotational constants (GHz): 0.276, 0.117, 0.097

### CC(=O)N[C@]1(/N=N/c2cscc2CO)CS[C@@H](Sc2c[nH]cn2)C1, C14H17N5O2S3

Vibrational wavenumbers, cm⁻¹: 17, 35, 40, 53, 59, 67, 70, 91, 92, 105, 112, 144, 148, 191, 193, 208, 215, 240, 252, 281, 311, 319, 328, 348, 368, 386, 397, 435, 472, 478, 502, 512, 519, 546, 574, 585, 597, 647, 656, 657, 667, 683, 705, 718, 742, 785, 792, 807, 824, 831, 841, 851, 888, 900, 910, 931, 947, 956, 974, 988, 1014, 1038, 1050, 1060, 1078, 1094, 1120, 1144, 1145, 1167, 1182, 1199, 1208, 1217, 1220, 1229, 1234, 1237, 1269, 1299, 1332, 1334, 1356, 1363, 1398, 1406, 1443, 1453, 1464, 1467, 1475, 1480, 1486, 1491, 1523, 1531, 1547, 1561, 1592, 1731, 3058, 3064, 3074, 3075, 3080, 3135, 3140, 3142, 3143, 3150, 3254, 3256, 3261, 3288, 3598, 3636, 3842
Zero-point energy: 818.4 kJ/mol
Entropy at 298.15 K (vibrations below 60 cm^-1 counted as 60): 684.0 J/(mol K)
Rotational constants (GHz): 0.222, 0.170, 0.110

### NC(=O)c1cccc2cccnc12, C10H8N2O

Vibrational wavenumbers, cm⁻¹: 46, 101, 176, 217, 232, 356, 375, 377, 436, 458, 472, 514, 544, 564, 627, 634, 708, 716, 769, 796, 812, 824, 854, 864, 962, 973, 999, 1012, 1025, 1054, 1087, 1149, 1155, 1173, 1226, 1235, 1264, 1340, 1389, 1398, 1418, 1462, 1499, 1541, 1608, 1623, 1639, 1658, 1742, 3167, 3180, 3183, 3202, 3214, 3214, 3489, 3702
Zero-point energy: 427.4 kJ/mol
Entropy at 298.15 K (vibrations below 60 cm^-1 counted as 60): 406.5 J/(mol K)
Rotational constants (GHz): 1.360, 0.758, 0.487

### CS/C(C)=C/Br, C4H7BrS

Vibrational wavenumbers, cm⁻¹: 51, 90, 146, 186, 219, 261, 269, 385, 466, 701, 723, 744, 810, 974, 982, 1005, 1061, 1121, 1284, 1355, 1413, 1474, 1486, 1490, 1499, 1641, 3043, 3050, 3109, 3145, 3146, 3148, 3230
Zero-point energy: 261.4 kJ/mol
Entropy at 298.15 K (vibrations below 60 cm^-1 counted as 60): 385.5 J/(mol K)
Rotational constants (GHz): 5.664, 0.702, 0.656

### CN(C)c1ncco1, C5H8N2O

Vibrational wavenumbers, cm⁻¹: 78, 141, 173, 200, 248, 332, 374, 520, 607, 630, 703, 761, 870, 919, 929, 1007, 1086, 1090, 1133, 1135, 1172, 1182, 1230, 1292, 1332, 1440, 1451, 1475, 1496, 1506, 1511, 1525, 1587, 1664, 3002, 3008, 3106, 3108, 3165, 3167, 3273, 3313
Zero-point energy: 346.6 kJ/mol
Entropy at 298.15 K (vibrations below 60 cm^-1 counted as 60): 360.9 J/(mol K)
Rotational constants (GHz): 4.679, 1.733, 1.296